# Enthalpies of isomers (computed, gas phase, 298.15 K, ±1.3 kJ/mol)

## C5H5N5O6

isomer	ΔH relative to the lowest isomer listed (kJ/mol)
CO/C(=N\O)c1nnn(C(=O)O)c1[N+](=O)[O-]	11
CO/C(=N/O)c1nnn(C(=O)O)c1[N+](=O)[O-]	0

## C16H26F3NO4

isomer	ΔH relative to the lowest isomer listed (kJ/mol)
O=C(O)[C@@H]1CCCC[C@@H](CCC[C@@H]2COCN2)[C@H](OC(F)(F)F)C1	13
O=C(O)[C@@H]1CCCC[C@@H](CCC[C@H]2COCN2)[C@H](OC(F)(F)F)C1	10
O=C(O)[C@@H]1CCCC[C@@H](CCC[C@@H]2COCN2)[C@@H](OC(F)(F)F)C1	6
O=C(O)[C@@H]1CCCC[C@@H](CCC[C@H]2COCN2)[C@@H](OC(F)(F)F)C1	0